Computed conformers of O=C[C@H](Cc1ccc(F)cc1)Oc1ccccc1 (gas phase, atoms numbered as in the SMILES, hydrogens last, ±0.4 kJ/mol):

{"conformer": "1", "shape": "O1-C2-C3-C4 -78°; C2-C3-C4-C5 -55°; C3-C4-C5-C6 -83°; C2-C3-O12-C13 -66°; C3-O12-C13-C14 177°", "delta_e_kj_per_mol": 0.0}
{"conformer": "2", "shape": "O1-C2-C3-C4 -74°; C2-C3-C4-C5 -55°; C3-C4-C5-C6 -81°; C2-C3-O12-C13 -69°; C3-O12-C13-C14 180°", "delta_e_kj_per_mol": 0.0}
{"conformer": "3", "shape": "O1-C2-C3-C4 -80°; C2-C3-C4-C5 176°; C3-C4-C5-C6 -88°; C2-C3-O12-C13 -74°; C3-O12-C13-C14 3°", "delta_e_kj_per_mol": 0.0}
{"conformer": "4", "shape": "O1-C2-C3-C4 -48°; C2-C3-C4-C5 -64°; C3-C4-C5-C6 94°; C2-C3-O12-C13 -165°; C3-O12-C13-C14 12°", "delta_e_kj_per_mol": 0.4}
{"conformer": "5", "shape": "O1-C2-C3-C4 -95°; C2-C3-C4-C5 71°; C3-C4-C5-C6 -99°; C2-C3-O12-C13 -70°; C3-O12-C13-C14 179°", "delta_e_kj_per_mol": 4.2}